# Computed conformers (isolated molecules, atoms numbered as in the SMILES, hydrogens last, machine-learned potential, ±0.4 kJ/mol)

## O=C(O)/C=C/C=C\[SiH3]

conformer	shape	relative energy (kJ/mol)
1	O1-C2-O3-H9 0°; O1-C2-C4-C5 0°; C4-C5-C6-C7 -180°	0.0
2	O1-C2-O3-H9 0°; O1-C2-C4-C5 -180°; C4-C5-C6-C7 -180°	1.1
3	O1-C2-O3-H9 0°; O1-C2-C4-C5 -1°; C4-C5-C6-C7 -38°	11.0
4	O1-C2-O3-H9 -180°; O1-C2-C4-C5 0°; C4-C5-C6-C7 -180°	23.0
5	O1-C2-O3-H9 -173°; O1-C2-C4-C5 -161°; C4-C5-C6-C7 -179°	25.2

## O=C(O)/C=C\C=C/[SiH3]

conformer	shape	relative energy (kJ/mol)
1	O1-C2-O3-H9 0°; O1-C2-C4-C5 1°; C4-C5-C6-C7 178°	0.0
2	O1-C2-O3-H9 0°; O1-C2-C4-C5 179°; C4-C5-C6-C7 178°	5.8
3	O1-C2-O3-H9 0°; O1-C2-C4-C5 -17°; C4-C5-C6-C7 53°	17.0
4	O1-C2-O3-H9 -179°; O1-C2-C4-C5 6°; C4-C5-C6-C7 179°	22.0

## O=C(O)/C=C/C=C/c1ccc([N+](=O)[O-])cc1

conformer	shape	relative energy (kJ/mol)
1	O1-C2-O3-H17 0°; O1-C2-C4-C5 0°; C4-C5-C6-C7 180°; C6-C7-C8-C9 -176°; C10-C11-N12-O13 180°	0.0
2	O1-C2-O3-H17 0°; O1-C2-C4-C5 180°; C4-C5-C6-C7 180°; C6-C7-C8-C9 0°; C10-C11-N12-O13 -179°	1.7
3	O1-C2-O3-H17 0°; O1-C2-C4-C5 -1°; C4-C5-C6-C7 26°; C6-C7-C8-C9 12°; C10-C11-N12-O13 -178°	13.9
4	O1-C2-O3-H17 180°; O1-C2-C4-C5 1°; C4-C5-C6-C7 -180°; C6-C7-C8-C9 -3°; C10-C11-N12-O13 0°	23.3

## O=C(O)/C=C/C=C\c1ccc([N+](=O)[O-])cc1

conformer	shape	relative energy (kJ/mol)
1	O1-C2-O3-H17 0°; O1-C2-C4-C5 -2°; C4-C5-C6-C7 -175°; C6-C7-C8-C9 39°; C10-C11-N12-O13 0°	0.0
2	O1-C2-O3-H17 -1°; O1-C2-C4-C5 179°; C4-C5-C6-C7 -175°; C6-C7-C8-C9 40°; C10-C11-N12-O13 -180°	1.5
3	O1-C2-O3-H17 0°; O1-C2-C4-C5 0°; C4-C5-C6-C7 -40°; C6-C7-C8-C9 137°; C10-C11-N12-O13 -2°	16.4
4	O1-C2-O3-H17 0°; O1-C2-C4-C5 -179°; C4-C5-C6-C7 -40°; C6-C7-C8-C9 138°; C10-C11-N12-O13 -2°	18.7
5	O1-C2-O3-H17 179°; O1-C2-C4-C5 -3°; C4-C5-C6-C7 -175°; C6-C7-C8-C9 39°; C10-C11-N12-O13 0°	23.4

## O=C(O)C/C=C/C=C/Br

conformer	shape	relative energy (kJ/mol)
1	O1-C2-O3-H10 0°; O1-C2-C4-C5 10°; C2-C4-C5-C6 130°; C5-C6-C7-C8 -179°	0.0
2	O1-C2-O3-H10 -1°; O1-C2-C4-C5 -24°; C2-C4-C5-C6 -2°; C5-C6-C7-C8 -180°	5.9
3	O1-C2-O3-H10 0°; O1-C2-C4-C5 9°; C2-C4-C5-C6 125°; C5-C6-C7-C8 37°	11.2
4	O1-C2-O3-H10 0°; O1-C2-C4-C5 -10°; C2-C4-C5-C6 -131°; C5-C6-C7-C8 37°	12.1

## O=C(O)C/C=C\C=C\Br

conformer	shape	relative energy (kJ/mol)
1	O1-C2-O3-H10 1°; O1-C2-C4-C5 12°; C2-C4-C5-C6 149°; C5-C6-C7-C8 -180°	0.0
2	O1-C2-O3-H10 1°; O1-C2-C4-C5 -110°; C2-C4-C5-C6 99°; C5-C6-C7-C8 -180°	1.9